Calculated conformers (gas phase, atoms numbered as in the SMILES, hydrogens last, ±0.1 kcal/mol)

C/C(=C/c1ccco1)c1ccc(C#N)cc1

| conformer | shape | ΔE (kcal/mol) |
| --- | --- | --- |
| 1 | C2-C3-C4-C5 -9°; C1-C2-C9-C10 108° | 0.00 |
| 2 | C2-C3-C4-C5 13°; C1-C2-C9-C10 -113° | 0.01 |
| 3 | C2-C3-C4-C5 171°; C1-C2-C9-C10 120° | 0.47 |
| 4 | C2-C3-C4-C5 -180°; C1-C2-C9-C10 -89° | 0.68 |

C/C(=C\c1ccco1)c1ccc(C#N)cc1

| conformer | shape | ΔE (kcal/mol) |
| --- | --- | --- |
| 1 | C2-C3-C4-C5 12°; C1-C2-C9-C10 -33° | 0.00 |
| 2 | C2-C3-C4-C5 178°; C1-C2-C9-C10 31° | 0.09 |